Computed reaction energies (gas phase, 298.15 K, ±0.6 kcal/mol)

reaction	type	ΔH (kcal/mol)	ΔG (kcal/mol)
CO[SiH2]CO + hydrogen chloride, Cl ⇌ CO[SiH2]CCl + water, O	reverse of the exchange of chlorine for hydroxyl	-9.3	-9.6
CC(O)=C1CC1 + water, O ⇌ CC(O)(O)C1CC1	reverse of the loss of water	-26.1	-14.0
O=S1CC(CO)CC1F + water, O ⇌ OCC1CSC(F)C1 + hydrogen peroxide, OO	reverse of the oxidation of the sulfur atom with hydrogen peroxide	47.8	46.4
propyne, C#CC + COCCSSC ⇌ C#CCSSCCOC + methane, C	reverse of the exchange of groups with methane	-1.0	0.6
CNCOC(F)(F)F ⇌ C=NCOC(F)(F)F + hydrogen, [H][H]	reverse of the hydrogenation of the C=N bond	27.2	18.9
COC(Cl)CC(=O)O + hydrogen chloride, Cl ⇌ COCCC(=O)O + chlorine, ClCl	reverse of the chlorination of a saturated carbon	34.0	33.3
CCCc1coc(O)n1 ⇌ Oc1nc(C2CC2)co1 + hydrogen, [H][H]	reverse of the opening of the three-membered ring with hydrogen	36.9	29.1
CC(CC#N)C(F)Cl + hydrogen chloride, Cl ⇌ CC(CF)CC#N + chlorine, ClCl	reverse of the chlorination of a saturated carbon	30.6	29.9